**Computed geometry and vibrations of CC(=O)N[C@@H]1CCCC[C@@H]1C(F)(F)F, C9H14F3NO (isolated molecules, Å, at the energy minimum)**

28
CC(=O)N[C@@H]1CCCC[C@@H]1C(F)(F)F
C -2.585 -2.430 0.588
C -2.241 -0.976 0.385
O -3.094 -0.109 0.304
N -0.913 -0.690 0.312
C -0.459 0.693 0.283
C -0.587 1.287 -1.121
C 0.384 0.642 -2.103
C 1.821 0.778 -1.615
C 1.986 0.177 -0.223
C 0.994 0.811 0.754
C 1.211 0.301 2.161
F 0.280 0.745 3.009
F 1.198 -1.044 2.234
F 2.400 0.694 2.636
H -3.414 -2.688 -0.064
H -1.746 -3.096 0.395
H -2.912 -2.564 1.617
H -0.258 -1.427 0.499
H -1.106 1.255 0.957
H -0.385 2.360 -1.057
H -1.619 1.169 -1.444
H 0.272 1.095 -3.088
H 0.136 -0.417 -2.211
H 2.511 0.293 -2.307
H 2.095 1.837 -1.584
H 1.821 -0.902 -0.273
H 3.002 0.324 0.144
H 1.208 1.881 0.814

Harmonic vibrations (cm^-1): 38, 52, 61, 78, 114, 128, 168, 206, 245, 261, 304, 316, 372, 401, 405, 442, 481, 510, 551, 573, 625, 646, 670, 709, 800, 837, 856, 907, 920, 933, 973, 997, 1025, 1042, 1060, 1066, 1099, 1105, 1127, 1174, 1198, 1200, 1251, 1275, 1282, 1288, 1304, 1344, 1348, 1370, 1373, 1385, 1393, 1405, 1419, 1424, 1479, 1491, 1494, 1496, 1501, 1511, 1546, 1748, 3024, 3030, 3037, 3040, 3056, 3057, 3079, 3086, 3090, 3098, 3112, 3136, 3156, 3660
Zero-point energy: 145.0 kcal/mol
Entropy at 298.15 K (vibrations below 60 cm^-1 counted as 60): 492.0 J/(mol K)
Rotational constants (GHz): 0.812, 0.589, 0.417